Computed heats of reaction (gas phase, 298.15 K, machine-learned potential, ±0.8 kcal/mol):

| reaction | type | heat of reaction (kcal/mol) | Gibbs energy of reaction (kcal/mol) |
| --- | --- | --- | --- |
| NC(=O)CNC(=O)c1cccc(Cl)c1 + ClCl = NC(=O)CNC(=O)c1ccc(Cl)c(Cl)c1 + Cl | chlorination of the aromatic ring | -27.3 | -27.7 |
| NC(=O)CNC(=O)c1cccc(S)c1 + O = N + O=C(O)CNC(=O)c1cccc(S)c1 | hydrolysis of the C(=O)-N bond | 2.2 | 1.6 |
| NC(=O)CNC(=O)c1cccc([N+](=O)[O-])c1 + ClCl = NC(=O)CNC(=O)c1cc(Cl)cc([N+](=O)[O-])c1 + Cl | chlorination of the aromatic ring | -28.0 | -28.3 |
| NC(=O)c1cccc(C(=O)NCBr)c1 + C = Cc1cccc(C(N)=O)c1 + O=CNCBr | exchange of groups with methane | 9.8 | 6.3 |
| NC(=O)c1cccc(C(=O)NCC2CC2)c1 + O[N+](=O)[O-] = NC(=O)c1cccc(C(=O)NCC2CC2)c1[N+](=O)[O-] + O | nitration of the aromatic ring with nitric acid | -21.7 | -20.0 |
| NC(=O)c1cccc(C(=O)NCO)c1 = NC(=O)c1cccc(C(=O)NC=O)c1 + [H][H] | loss of hydrogen from the alcohol | 11.2 | 2.3 |